**Reaction enthalpies from bond strengths (computed, gas phase, 298.15 K, bond dissociation enthalpies in kJ/mol, from a machine-learned potential, ±2 kJ/mol)**

C=Cn1ccc(=O)cc1 + O -> C=CO + O=c1cc[nH]cc1; broken C-N in C=Cn1ccc(=O)cc1 371, O-H in O 496; formed C-O in C=CO 459, N-H in O=c1cc[nH]cc1 381; ΔH 867 - 840 = 27 kJ/mol